# Heats of reaction, computed (isolated molecules, 298.15 K, from a machine-learned potential, ±0.5 kcal/mol)

reaction	type	ΔH (kcal/mol)	Gibbs energy of reaction (kcal/mol)
C=COCC#N + C=CC=C → N#CCOC1CC=CCC1	Diels-Alder reaction with 1,3-butadiene	-39.3	-24.9
C=COCC#N + BrBr → N#CCOC(Br)CBr	addition of bromine to the C=C bond	-27.6	-16.7
C=COCC#N + [H][H] → CCOCC#N	hydrogenation of the C=C bond	-28.9	-20.9
C=COCC#N + Cl → CC(Cl)OCC#N	addition of hydrogen chloride to the C=C bond	-18.4	-8.0
C=COCC#N + O → C=COCC(N)=O	addition of water to the C≡N bond	-22.8	-11.9
C=COCC#N + C → C=COC + CC#N	exchange of groups with methane	-2.2	-3.3
C=COCC#N + C → C#N + C=COCC	exchange of groups with methane	2.8	2.4
C=COCC#N + Br → CC(Br)OCC#N	addition of hydrogen bromide to the C=C bond	-19.8	-9.3